Conformers of Cc1ccc(CCCC(N)=O)cc1, computed (gas phase, atoms numbered as in the SMILES, hydrogens last, ±0.004 eV)

conformer	shape	relative energy (eV)
1	C4-C5-C6-C7 -105°; C5-C6-C7-C8 58°; C6-C7-C8-C9 64°; C7-C8-C9-N10 -147°; C8-C9-N10-H25 5°	0.000
2	C4-C5-C6-C7 -118°; C5-C6-C7-C8 57°; C6-C7-C8-C9 63°; C7-C8-C9-N10 -127°; C8-C9-N10-H25 175°	0.004
3	C4-C5-C6-C7 -64°; C5-C6-C7-C8 -50°; C6-C7-C8-C9 88°; C7-C8-C9-N10 -132°; C8-C9-N10-H25 27°	0.024
4	C4-C5-C6-C7 76°; C5-C6-C7-C8 -180°; C6-C7-C8-C9 67°; C7-C8-C9-N10 -153°; C8-C9-N10-H25 -172°	0.037
5	C4-C5-C6-C7 -84°; C5-C6-C7-C8 -67°; C6-C7-C8-C9 -63°; C7-C8-C9-N10 -86°; C8-C9-N10-H25 -8°	0.038